# Bond strengths of C#CCNC(=O)NCC(C)(C)C, calculated (gas phase, 298.15 K, ±0.5 kcal/mol)

bond: radicals formed, bond dissociation enthalpy (kcal/mol)
C-N: C#C[CH2] + CC(C)(C)CNC([NH])=O, 76.6
C-C: C#CCNC(=O)N[CH2] + C[C](C)C (tert-butyl radical), 81.4
C-H: C#C[CH]NC(=O)NCC(C)(C)C + [H] (hydrogen atom), 81.8
C-C: C#CCNC(=O)NC[C](C)C + [CH3] (methyl radical), 87.9
C-N: C#CCNC([NH])=O + [CH2]C(C)(C)C, 92.2
C-N: C#CC[NH] + CC(C)(C)CN[C]=O, 93.4
C-N: C#CCN[C]=O + CC(C)(C)C[NH], 94.0
C-H: C#CCNC(=O)N[CH]C(C)(C)C + [H] (hydrogen atom), 94.3
N-H: C#CC[N]C(=O)NCC(C)(C)C + [H] (hydrogen atom), 101.4
N-H: C#CCNC(=O)[N]CC(C)(C)C + [H] (hydrogen atom), 101.5
C-H: C#CCNC(=O)NCC([CH2])(C)C + [H] (hydrogen atom), 102.5
C-C: [C]#C + [CH2]NC(=O)NCC(C)(C)C, 116.2
C-H: [C]#CCNC(=O)NCC(C)(C)C + [H] (hydrogen atom), 133.0